Calculated conformers (isolated molecules, atoms numbered as in the SMILES, hydrogens last, machine-learned potential, ±0.4 kJ/mol):

CP(C)c1cnc(NN)c(CN)c1:

conformer: shape | energy above the lowest (kJ/mol)
- 1: C1-P2-C4-C5 129°; N6-C7-N8-N9 11°; C7-N8-N9-H22 24°; C7-C10-C11-N12 59°; C10-C11-N12-H26 64°; hydrogen bond N8-H···N12 2.13 Å | 0.0
- 2: C1-P2-C4-C5 51°; N6-C7-N8-N9 12°; C7-N8-N9-H22 -87°; C7-C10-C11-N12 58°; C10-C11-N12-H26 -177°; hydrogen bond N8-H···N12 2.13 Å | 2.0
- 3: C1-P2-C4-C5 101°; N6-C7-N8-N9 11°; C7-N8-N9-H22 -89°; C7-C10-C11-N12 59°; C10-C11-N12-H26 -178°; hydrogen bond N8-H···N12 2.14 Å | 3.1
- 4: C1-P2-C4-C5 -2°; N6-C7-N8-N9 -13°; C7-N8-N9-H22 -21°; C7-C10-C11-N12 69°; C10-C11-N12-H26 60° | 15.3
- 5: C1-P2-C4-C5 52°; N6-C7-N8-N9 -13°; C7-N8-N9-H22 89°; C7-C10-C11-N12 177°; C10-C11-N12-H26 60° | 17.1

O=P(O)(O)[C@@H]1C[C@@H](C2CC2)CO1:

- 1: O1-P2-O3-H13 2°; O1-P2-O4-H14 84°; O1-P2-C5-C6 33°; C6-C7-C8-C9 -87°; hydrogen bond O4-H···O12 2.21 Å | 0.0
- 2: O1-P2-O3-H13 75°; O1-P2-O4-H14 4°; O1-P2-C5-C6 40°; C6-C7-C8-C9 -157° | 2.6
- 3: O1-P2-O3-H13 -169°; O1-P2-O4-H14 -12°; O1-P2-C5-C6 -70°; C6-C7-C8-C9 -87°; hydrogen bond O3-H···O12 2.26 Å | 3.8
- 4: O1-P2-O3-H13 79°; O1-P2-O4-H14 3°; O1-P2-C5-C6 35°; C6-C7-C8-C9 161°; hydrogen bond O3-H···O12 2.27 Å | 5.8
- 5: O1-P2-O3-H13 83°; O1-P2-O4-H14 4°; O1-P2-C5-C6 32°; C6-C7-C8-C9 43°; hydrogen bond O3-H···O12 2.20 Å | 6.0

C=C(C)[C@@H]1NC(=O)[C@@H]1c1ccncc1:

- 1: C1-C2-C4-N5 1°; C6-C8-C9-C10 152° | 0.0
- 2: C1-C2-C4-N5 -143°; C6-C8-C9-C10 -164° | 1.7